Conformers, computed (isolated molecules, atoms numbered as in the SMILES, hydrogens last, machine-learned potential, ±0.004 eV):

**CC(=O)[C@H](CN)CC(F)F**

{"conformer": "1", "shape": "C1-C2-C4-C5 -51°; C2-C4-C5-N6 -55°; C4-C5-N6-H17 -66°; C2-C4-C7-C8 -72°; C4-C7-C8-F9 -59°", "delta_e_ev": 0.000}
{"conformer": "2", "shape": "C1-C2-C4-C5 -104°; C2-C4-C5-N6 -73°; C4-C5-N6-H17 176°; C2-C4-C7-C8 -79°; C4-C7-C8-F9 53°", "delta_e_ev": 0.020}
{"conformer": "3", "shape": "C1-C2-C4-C5 -86°; C2-C4-C5-N6 -65°; C4-C5-N6-H17 -68°; C2-C4-C7-C8 -63°; C4-C7-C8-F9 -175°", "delta_e_ev": 0.020}
{"conformer": "4", "shape": "C1-C2-C4-C5 -107°; C2-C4-C5-N6 58°; C4-C5-N6-H17 -82°; C2-C4-C7-C8 -60°; C4-C7-C8-F9 -57°", "delta_e_ev": 0.032}
{"conformer": "5", "shape": "C1-C2-C4-C5 -85°; C2-C4-C5-N6 174°; C4-C5-N6-H17 77°; C2-C4-C7-C8 -58°; C4-C7-C8-F9 -173°", "delta_e_ev": 0.056}

**C[S@](=O)CC[C@@H](Br)[C@H]1CO1**

{"conformer": "1", "shape": "C1-S2-C4-C5 168°; S2-C4-C5-C6 63°; C4-C5-C6-Br7 63°; C5-C6-C8-C9 92°", "delta_e_ev": 0.000}
{"conformer": "2", "shape": "C1-S2-C4-C5 -177°; S2-C4-C5-C6 -70°; C4-C5-C6-Br7 177°; C5-C6-C8-C9 100°", "delta_e_ev": 0.028}
{"conformer": "3", "shape": "C1-S2-C4-C5 80°; S2-C4-C5-C6 83°; C4-C5-C6-Br7 73°; C5-C6-C8-C9 93°", "delta_e_ev": 0.041}
{"conformer": "4", "shape": "C1-S2-C4-C5 168°; S2-C4-C5-C6 60°; C4-C5-C6-Br7 61°; C5-C6-C8-C9 -140°", "delta_e_ev": 0.043}
{"conformer": "5", "shape": "C1-S2-C4-C5 172°; S2-C4-C5-C6 -179°; C4-C5-C6-Br7 -67°; C5-C6-C8-C9 -150°", "delta_e_ev": 0.054}

**C=CC(=C)Cc1ccccc1**

{"conformer": "1", "shape": "C1-C2-C3-C4 180°; C2-C3-C5-C6 -180°; C3-C5-C6-C7 -90°", "delta_e_ev": 0.000}
{"conformer": "2", "shape": "C1-C2-C3-C4 179°; C2-C3-C5-C6 -69°; C3-C5-C6-C7 -45°", "delta_e_ev": 0.010}
{"conformer": "3", "shape": "C1-C2-C3-C4 36°; C2-C3-C5-C6 -64°; C3-C5-C6-C7 120°", "delta_e_ev": 0.111}
{"conformer": "4", "shape": "C1-C2-C3-C4 -39°; C2-C3-C5-C6 -180°; C3-C5-C6-C7 87°", "delta_e_ev": 0.121}
{"conformer": "5", "shape": "C1-C2-C3-C4 -35°; C2-C3-C5-C6 -61°; C3-C5-C6-C7 -58°", "delta_e_ev": 0.122}

**CS(=O)(=O)/C=C/OCCF**

{"conformer": "1", "shape": "C1-S2-C5-C6 -109°; C5-C6-O7-C8 -1°; C6-O7-C8-C9 -177°; O7-C8-C9-F10 71°", "delta_e_ev": 0.000}
{"conformer": "2", "shape": "C1-S2-C5-C6 -110°; C5-C6-O7-C8 7°; C6-O7-C8-C9 -92°; O7-C8-C9-F10 74°", "delta_e_ev": 0.041}
{"conformer": "3", "shape": "C1-S2-C5-C6 -108°; C5-C6-O7-C8 -174°; C6-O7-C8-C9 87°; O7-C8-C9-F10 -68°", "delta_e_ev": 0.046}
{"conformer": "4", "shape": "C1-S2-C5-C6 112°; C5-C6-O7-C8 -175°; C6-O7-C8-C9 -169°; O7-C8-C9-F10 71°", "delta_e_ev": 0.071}

**CS(=O)(=O)/C=C\OCCF**

{"conformer": "1", "shape": "C1-S2-C5-C6 -66°; C5-C6-O7-C8 -156°; C6-O7-C8-C9 76°; O7-C8-C9-F10 -73°", "delta_e_ev": 0.000}
{"conformer": "2", "shape": "C1-S2-C5-C6 68°; C5-C6-O7-C8 150°; C6-O7-C8-C9 -72°; O7-C8-C9-F10 75°", "delta_e_ev": 0.001}
{"conformer": "3", "shape": "C1-S2-C5-C6 -63°; C5-C6-O7-C8 -179°; C6-O7-C8-C9 -87°; O7-C8-C9-F10 68°", "delta_e_ev": 0.019}
{"conformer": "4", "shape": "C1-S2-C5-C6 -64°; C5-C6-O7-C8 -167°; C6-O7-C8-C9 -173°; O7-C8-C9-F10 70°", "delta_e_ev": 0.022}
{"conformer": "5", "shape": "C1-S2-C5-C6 -64°; C5-C6-O7-C8 -163°; C6-O7-C8-C9 -162°; O7-C8-C9-F10 70°", "delta_e_ev": 0.024}

**Clc1ccc(CCc2ccncc2)cc1**

{"conformer": "1", "shape": "C4-C5-C6-C7 95°; C5-C6-C7-C8 -63°; C6-C7-C8-C9 95°", "delta_e_ev": 0.000}
{"conformer": "2", "shape": "C4-C5-C6-C7 -89°; C5-C6-C7-C8 -180°; C6-C7-C8-C9 -89°", "delta_e_ev": 0.035}